**Calculated conformers of C[C@]12CS[C@H](C(=O)Nc3ncccc3S(C)(=O)=O)C[C@H]1CNCN2 (gas phase, atoms numbered as in the SMILES, hydrogens last, from a machine-learned potential, ±0.1 kcal/mol)**

conformer: shape | ΔE (kcal/mol)
- 1: S4-C5-C6-O7 -116°; C5-C6-N8-C9 15°; C6-N8-C9-N10 32°; C13-C14-S15-C16 -107°; hydrogen bond N8-H···O17 2.05 Å | 0.00
- 2: S4-C5-C6-O7 -147°; C5-C6-N8-C9 179°; C6-N8-C9-N10 128°; C13-C14-S15-C16 -84° | 4.91
- 3: S4-C5-C6-O7 -125°; C5-C6-N8-C9 179°; C6-N8-C9-N10 129°; C13-C14-S15-C16 -84° | 5.39
- 4: S4-C5-C6-O7 122°; C5-C6-N8-C9 -175°; C6-N8-C9-N10 25°; C13-C14-S15-C16 -107°; hydrogen bond N8-H···O17 2.00 Å | 6.09
- 5: S4-C5-C6-O7 -100°; C5-C6-N8-C9 9°; C6-N8-C9-N10 -3°; C13-C14-S15-C16 102°; hydrogen bond N8-H···O18 1.98 Å | 6.17